Geometry (computed, isolated molecules, Å, at the energy minimum)

**CO[C@@H]1CC(=O)N(C(C)=O)C1, C7H11NO3**

Rotational constants (GHz): 1.752, 0.841, 0.650

22
CO[C@@H]1CC(=O)N(C(C)=O)C1
H -2.1415 -0.4625 1.5159
H -1.9391 1.2369 -2.8379
C 0.2781 0.8194 0.6740
N -0.4388 0.5905 -0.5763
C 2.2105 -1.2964 1.7512
H 0.0421 -0.2829 2.5448
O -2.1401 -0.7983 -1.3340
C -0.8681 1.0998 -2.9671
H 2.8382 -2.1235 1.4354
C -1.3270 -0.9279 0.9588
H -0.4807 1.7814 -3.7166
C -1.3913 -0.4211 -0.4669
O 0.6835 2.2620 -1.5698
H -0.1188 1.6975 1.1862
C -0.1447 1.3837 -1.6862
H -0.7245 0.0657 -3.2702
H 2.6865 -0.3590 1.4541
H 1.3305 0.9932 0.4708
H -1.4454 -2.0062 0.9941
O 0.9542 -1.4745 1.1323
C 0.0251 -0.4656 1.4671
H 2.1114 -1.3123 2.8403

**CO[C@@H]1CC(=O)N(CO)C1, C6H11NO3**

Rotational constants (GHz): 2.842, 0.831, 0.717

21
CO[C@@H]1CC(=O)N(CO)C1
H -2.3349 -0.0815 2.1440
C -1.1207 0.4242 -0.1901
C 0.0453 0.1645 -1.1441
C 1.2825 0.4125 -0.2783
H -0.4031 1.6164 3.2319
H 1.6436 1.4376 -0.3715
H -0.8598 -0.5467 3.0293
H -1.9584 -0.2265 -0.4317
C 0.8274 -1.4883 -2.6220
O 1.4660 0.2162 2.1598
H 2.1103 -0.2561 -0.4988
O -1.2949 1.4668 2.9035
C 0.7955 0.2195 1.1437
H -1.4454 1.4670 -0.2343
H 0.6326 -2.5171 -2.9087
O -0.0549 -1.1809 -1.5652
H 0.6494 -0.8339 -3.4807
C -1.2984 0.1753 2.3423
N -0.5611 0.1046 1.1102
H 0.0047 0.8234 -2.0160
H 1.8744 -1.3974 -2.3234

**CO[C@@H]1CC(=O)N(Cc2ccccc2)C1, C12H15NO2**

Rotational constants (GHz): 1.358, 0.317, 0.289

30
CO[C@@H]1CC(=O)N(Cc2ccccc2)C1
N -0.4217 -0.7708 0.2694
H 0.5063 -1.6701 1.8463
H 0.0965 1.7223 2.8993
C 3.4468 1.0748 1.0967
C 2.0488 2.4964 2.4448
C -1.6534 -0.2806 -1.6569
H -0.6807 -0.4349 2.3006
C 1.2218 0.3508 1.6972
H 1.8935 3.4172 2.9895
O -2.9535 -0.7804 -1.4108
H 4.3867 0.8884 0.5963
H 2.5811 -0.8050 0.5082
H 4.0431 3.0026 1.8357
C 0.1240 -0.6792 1.6051
O 0.6858 -2.6805 -0.3564
H -4.6233 -1.4704 -2.3041
C -0.6504 -1.3951 -1.9547
C -0.0386 -1.7361 -0.6084
H -1.9911 0.6288 0.2747
H -3.1283 -1.9822 -3.1047
C -1.1499 0.3191 -0.3449
H -0.4985 1.1810 -0.5173
H -3.6996 -0.3090 -3.2832
C 1.0364 1.5412 2.3927
C 2.4366 0.1233 1.0467
H -1.1011 -2.2764 -2.4027
C 3.2548 2.2643 1.7962
H 0.1514 -1.0547 -2.6114
C -3.6255 -1.1548 -2.5928
H -1.6979 0.4698 -2.4512

**CO[C@@H]1CC(=O)N(Cl)C1, C5H8ClNO2**

Rotational constants (GHz): 3.059, 0.806, 0.656

17
CO[C@@H]1CC(=O)N(Cl)C1
H 0.7105 -1.5079 0.4701
H 0.2225 1.4516 0.0818
H 1.2337 -0.1941 1.5361
H 2.3556 0.2997 -2.4875
C 0.4284 -0.5426 0.8957
O -0.9612 -1.3480 2.7496
H -2.0105 1.1047 -0.6861
C -0.8375 -0.7601 1.7070
O 0.6188 0.1651 -1.4699
C -1.4837 0.2106 -0.3644
H 2.5580 -0.1128 -0.7738
C 1.9925 0.4955 -1.4839
H 2.1425 1.5519 -1.2436
Cl -3.4575 -0.4880 1.3585
C 0.0227 0.4189 -0.2251
N -1.8478 -0.1395 0.9978
H -1.6870 -0.6051 -1.0623